**Conformers, calculated (isolated molecules, atoms numbered as in the SMILES, hydrogens last, from a machine-learned potential, ±0.004 eV)**

CC(=O)N[C@H]1C(=O)N[C@@H]1B(O)O

conformer: shape, relative energy (eV)
1: C1-C2-N4-C5 -176°; C2-N4-C5-C6 -168°; N8-C9-B10-O11 -159°; C9-B10-O11-H20 3°; C9-B10-O12-H21 180°; hydrogen bond O11-H···O3 1.85 Å, 0.000
2: C1-C2-N4-C5 -175°; C2-N4-C5-C6 -170°; N8-C9-B10-O11 -158°; C9-B10-O11-H20 3°; C9-B10-O12-H21 180°; hydrogen bond O11-H···O3 1.85 Å, 0.016
3: C1-C2-N4-C5 -177°; C2-N4-C5-C6 -159°; N8-C9-B10-O11 10°; C9-B10-O11-H20 -4°; C9-B10-O12-H21 5°; hydrogen bond O12-H···O3 1.88 Å, 0.130
4: C1-C2-N4-C5 -176°; C2-N4-C5-C6 -170°; N8-C9-B10-O11 122°; C9-B10-O11-H20 176°; C9-B10-O12-H21 -179°, 0.432

C#Cc1cc(CO)cc(C(C)=O)c1

1: C4-C5-C6-O7 -43°; C5-C6-O7-H18 -61°; C8-C9-C10-C11 -180°, 0.000
2: C4-C5-C6-O7 -136°; C5-C6-O7-H18 61°; C8-C9-C10-C11 -1°, 0.009
3: C4-C5-C6-O7 0°; C5-C6-O7-H18 -180°; C8-C9-C10-C11 179°, 0.022
4: C4-C5-C6-O7 177°; C5-C6-O7-H18 -180°; C8-C9-C10-C11 0°, 0.030

OCC[C@H]1CCC=C1C1CCC1

1: H13-O1-C2-C3 61°; O1-C2-C3-C4 -73°; C2-C3-C4-C5 -58°; C7-C8-C9-C10 -3°, 0.000
2: H13-O1-C2-C3 178°; O1-C2-C3-C4 177°; C2-C3-C4-C5 62°; C7-C8-C9-C10 -10°, 0.035
3: H13-O1-C2-C3 59°; O1-C2-C3-C4 177°; C2-C3-C4-C5 157°; C7-C8-C9-C10 1°, 0.044
4: H13-O1-C2-C3 -66°; O1-C2-C3-C4 64°; C2-C3-C4-C5 64°; C7-C8-C9-C10 -5°, 0.051
5: H13-O1-C2-C3 -61°; O1-C2-C3-C4 -174°; C2-C3-C4-C5 159°; C7-C8-C9-C10 -104°, 0.081

CN(C)[C@]1(NN)CC[C@H](N)Cc2cc(C(F)F)c(N)cc21

1: C1-N2-C4-N5 169°; N2-C4-N5-N6 53°; C4-N5-N6-H29 92°; C8-C9-N10-H36 -79°; C13-C14-C15-F16 -3°, 0.000
2: C1-N2-C4-N5 169°; N2-C4-N5-N6 53°; C4-N5-N6-H29 92°; C8-C9-N10-H36 49°; C13-C14-C15-F16 -3°, 0.009
3: C1-N2-C4-N5 168°; N2-C4-N5-N6 71°; C4-N5-N6-H29 35°; C8-C9-N10-H36 -69°; C13-C14-C15-F16 -117°, 0.096
4: C1-N2-C4-N5 -50°; N2-C4-N5-N6 -48°; C4-N5-N6-H29 21°; C8-C9-N10-H36 -69°; C13-C14-C15-F16 -3°; hydrogen bond N6-H···N2 2.23 Å, 0.117
5: C1-N2-C4-N5 -66°; N2-C4-N5-N6 -167°; C4-N5-N6-H29 84°; C8-C9-N10-H36 -63°; C13-C14-C15-F16 -6°, 0.193

CN(C)[C@]1(NN)CC[C@@H](N)Cc2cc(C(F)F)c(N)cc21

1: C1-N2-C4-N5 -66°; N2-C4-N5-N6 -167°; C4-N5-N6-H29 -159°; C8-C9-N10-H36 76°; C13-C14-C15-F16 -119°, 0.000
2: C1-N2-C4-N5 164°; N2-C4-N5-N6 -47°; C4-N5-N6-H29 -94°; C8-C9-N10-H36 -176°; C13-C14-C15-F16 -1°; hydrogen bond N6-H···N2 2.22 Å, 0.019
3: C1-N2-C4-N5 -52°; N2-C4-N5-N6 -47°; C4-N5-N6-H29 -93°; C8-C9-N10-H36 63°; C13-C14-C15-F16 -119°; hydrogen bond N6-H···N2 2.22 Å, 0.024
4: C1-N2-C4-N5 165°; N2-C4-N5-N6 -47°; C4-N5-N6-H29 22°; C8-C9-N10-H36 66°; C13-C14-C15-F16 5°; hydrogen bond N6-H···N2 2.22 Å, 0.130
5: C1-N2-C4-N5 52°; N2-C4-N5-N6 52°; C4-N5-N6-H29 159°; C8-C9-N10-H36 54°; C13-C14-C15-F16 -119°, 0.141

C=CC/C=C\OCC(=C)CC(C)=O

1: C1-C2-C3-C4 6°; C2-C3-C4-C5 -100°; C4-C5-O6-C7 -174°; C5-O6-C7-C8 -159°; O6-C7-C8-C9 -142°, 0.000
2: C1-C2-C3-C4 7°; C2-C3-C4-C5 -93°; C4-C5-O6-C7 -161°; C5-O6-C7-C8 177°; O6-C7-C8-C9 126°, 0.016
3: C1-C2-C3-C4 119°; C2-C3-C4-C5 -123°; C4-C5-O6-C7 161°; C5-O6-C7-C8 -173°; O6-C7-C8-C9 -126°, 0.020
4: C1-C2-C3-C4 -118°; C2-C3-C4-C5 -109°; C4-C5-O6-C7 -162°; C5-O6-C7-C8 -158°; O6-C7-C8-C9 -142°, 0.038